Conformers (calculated, gas phase, atoms numbered as in the SMILES, hydrogens last, ±0.1 kcal/mol):

C[C@@]1(S)C[C@@H]2CC[C@H]2C[C@@H]1C(=O)Oc1nocc1C(=O)[Si](C)(C)C

conformer,shape,energy above the lowest (kcal/mol)
1,C1-C2-S3-H28 -45°; C9-C10-C11-O12 -84°; C10-C11-O13-C14 -171°; C11-O13-C14-N15 -123°; C17-C18-C19-O20 -164°; C1 on C2 axial; S3 on C2 equatorial; C6 on C5 equatorial; C7 on C8 equatorial; C11 on C10 axial,0.00
2,C1-C2-S3-H28 -179°; C9-C10-C11-O12 -96°; C10-C11-O13-C14 -176°; C11-O13-C14-N15 119°; C17-C18-C19-O20 169°; C1 on C2 axial; S3 on C2 equatorial; C6 on C5 equatorial; C7 on C8 equatorial; C11 on C10 axial,0.53
3,C1-C2-S3-H28 -60°; C9-C10-C11-O12 -109°; C10-C11-O13-C14 172°; C11-O13-C14-N15 121°; C17-C18-C19-O20 171°,2.55
4,C1-C2-S3-H28 -53°; C9-C10-C11-O12 -30°; C10-C11-O13-C14 -179°; C11-O13-C14-N15 126°; C17-C18-C19-O20 161°,2.83
5,C1-C2-S3-H28 -64°; C9-C10-C11-O12 -89°; C10-C11-O13-C14 -172°; C11-O13-C14-N15 -118°; C17-C18-C19-O20 -172°,2.92

C[C@@]1(S)CC[C@@H](C#N)CC[C@H]1/C=N\c1nc(N)cc(CN)n1

conformer,shape,energy above the lowest (kcal/mol)
1,C1-C2-S3-H26 -160°; C10-C11-C12-N13 -88°; C12-N13-C14-N15 110°; N15-C16-N17-H38 15°; C18-C19-C20-N21 -126°,0.00
2,C1-C2-S3-H26 -51°; C10-C11-C12-N13 -105°; C12-N13-C14-N15 90°; N15-C16-N17-H38 163°; C18-C19-C20-N21 128°,0.64
3,C1-C2-S3-H26 -51°; C10-C11-C12-N13 -104°; C12-N13-C14-N15 -97°; N15-C16-N17-H38 -17°; C18-C19-C20-N21 134°,0.76
4,C1-C2-S3-H26 -166°; C10-C11-C12-N13 -99°; C12-N13-C14-N15 95°; N15-C16-N17-H38 162°; C18-C19-C20-N21 127°,1.14
5,C1-C2-S3-H26 -70°; C10-C11-C12-N13 -127°; C12-N13-C14-N15 80°; N15-C16-N17-H38 164°; C18-C19-C20-N21 -144°,1.27

C[C@@]1(S)CC[C@H](C#N)CC[C@@H]1/C=N\c1nc(N)cc(CN)n1

conformer,shape,energy above the lowest (kcal/mol)
1,C1-C2-S3-H26 -45°; C10-C11-C12-N13 124°; C12-N13-C14-N15 111°; N15-C16-N17-H38 -163°; C18-C19-C20-N21 126°,0.00
2,C1-C2-S3-H26 173°; C10-C11-C12-N13 104°; C12-N13-C14-N15 108°; N15-C16-N17-H38 -12°; C18-C19-C20-N21 126°,0.18
3,C1-C2-S3-H26 -79°; C10-C11-C12-N13 99°; C12-N13-C14-N15 86°; N15-C16-N17-H38 -166°; C18-C19-C20-N21 -133°,0.41
4,C1-C2-S3-H26 -45°; C10-C11-C12-N13 124°; C12-N13-C14-N15 110°; N15-C16-N17-H38 16°; C18-C19-C20-N21 126°,0.65
5,C1-C2-S3-H26 -77°; C10-C11-C12-N13 97°; C12-N13-C14-N15 89°; N15-C16-N17-H38 17°; C18-C19-C20-N21 0°,0.83

C[C@@]1(S)CCC[C@@H]1B(O)OCN

conformer,shape,energy above the lowest (kcal/mol)
1,C1-C2-S3-H16 62°; C6-C7-B8-O9 -19°; C7-B8-O9-H24 -3°; C7-B8-O10-C11 177°; B8-O10-C11-N12 74°,0.00
2,C1-C2-S3-H16 54°; C6-C7-B8-O9 -9°; C7-B8-O9-H24 171°; C7-B8-O10-C11 162°; B8-O10-C11-N12 56°; hydrogen bond O9-H···N12 1.95 Å,1.79
3,C1-C2-S3-H16 -52°; C6-C7-B8-O9 -168°; C7-B8-O9-H24 -179°; C7-B8-O10-C11 -179°; B8-O10-C11-N12 177°,2.83
4,C1-C2-S3-H16 68°; C6-C7-B8-O9 -34°; C7-B8-O9-H24 -165°; C7-B8-O10-C11 -175°; B8-O10-C11-N12 -49°; hydrogen bond O9-H···N12 1.95 Å,3.12
5,C1-C2-S3-H16 -63°; C6-C7-B8-O9 135°; C7-B8-O9-H24 179°; C7-B8-O10-C11 -175°; B8-O10-C11-N12 174°,3.49

C[C@@]1(S)CCCC[C@@H]1C[C@H](O)NO

conformer,shape,energy above the lowest (kcal/mol)
1,C1-C2-S3-H17 177°; C7-C8-C9-C10 95°; C8-C9-C10-O11 -58°; C9-C10-O11-H30 -176°; C9-C10-N12-O13 175°; C1 on C2 equatorial; S3 on C2 axial; C9 on C8 equatorial,0.00
2,C1-C2-S3-H17 -52°; C7-C8-C9-C10 76°; C8-C9-C10-O11 -174°; C9-C10-O11-H30 -65°; C9-C10-N12-O13 69°; C1 on C2 equatorial; S3 on C2 axial; C9 on C8 equatorial,0.32
3,C1-C2-S3-H17 54°; C7-C8-C9-C10 102°; C8-C9-C10-O11 -57°; C9-C10-O11-H30 -70°; C9-C10-N12-O13 72°; C1 on C2 equatorial; S3 on C2 axial; C9 on C8 equatorial,1.62
4,C1-C2-S3-H17 174°; C7-C8-C9-C10 66°; C8-C9-C10-O11 176°; C9-C10-O11-H30 22°; C9-C10-N12-O13 64°; C1 on C2 equatorial; S3 on C2 axial; C9 on C8 equatorial; hydrogen bond O13-H···O11 2.19 Å,2.24
5,C1-C2-S3-H17 -50°; C7-C8-C9-C10 66°; C8-C9-C10-O11 179°; C9-C10-O11-H30 -173°; C9-C10-N12-O13 -78°; C1 on C2 equatorial; S3 on C2 axial; C9 on C8 equatorial,3.27

C[C@@]1(S)CCCC[C@H]1C[C@H](O)NO

conformer,shape,energy above the lowest (kcal/mol)
1,C1-C2-S3-H17 53°; C7-C8-C9-C10 -136°; C8-C9-C10-O11 -173°; C9-C10-O11-H30 -67°; C9-C10-N12-O13 71°; C1 on C2 equatorial; S3 on C2 axial; C9 on C8 axial,0.00
2,C1-C2-S3-H17 -49°; C7-C8-C9-C10 -57°; C8-C9-C10-O11 79°; C9-C10-O11-H30 180°; C9-C10-N12-O13 179°; C1 on C2 equatorial; S3 on C2 axial; C9 on C8 axial,0.18
3,C1-C2-S3-H17 177°; C7-C8-C9-C10 -51°; C8-C9-C10-O11 -55°; C9-C10-O11-H30 -54°; C9-C10-N12-O13 -73°; C1 on C2 equatorial; S3 on C2 axial; C9 on C8 axial,1.72
4,C1-C2-S3-H17 177°; C7-C8-C9-C10 -58°; C8-C9-C10-O11 -139°; C9-C10-O11-H30 -179°; C9-C10-N12-O13 -171°; C1 on C2 equatorial; S3 on C2 axial; C9 on C8 axial,2.16
5,C1-C2-S3-H17 -50°; C7-C8-C9-C10 -134°; C8-C9-C10-O11 -169°; C9-C10-O11-H30 -61°; C9-C10-N12-O13 56°; C1 on C2 equatorial; S3 on C2 axial; C9 on C8 axial,3.02